Bond strengths (computed, gas phase, 298.15 K, machine-learned potential, ±0.5 kcal/mol):

CSCS(=O)(=O)NCN

bond	radicals formed	bond dissociation enthalpy (kcal/mol)
C-S	[CH3] + NCNS(=O)(=O)C[S]	76.6
C-S	C[S] + [CH2]S(=O)(=O)NCN	76.4
C-S	[CH2]SC + NCN[S](=O)=O	66.3
N-S	CSC[S](=O)=O + [NH]CN	74.8
C-N	CSCS([NH])(=O)=O + [CH2]N	87.7
C-N	[CH2]NS(=O)(=O)CSC + [NH2]	84.0
C-H	[CH2]SCS(=O)(=O)NCN + [H]	95.9
C-H	CS[CH]S(=O)(=O)NCN + [H]	94.5
N-H	CSCS(=O)(=O)[N]CN + [H]	101.6
C-H	CSCS(=O)(=O)N[CH]N + [H]	92.5
N-H	CSCS(=O)(=O)NC[NH] + [H]	103.0

CSCS(=O)(=O)NCO

bond	radicals formed	bond dissociation enthalpy (kcal/mol)
C-S	[CH3] + O=S(=O)(C[S])NCO	76.1
C-S	C[S] + [CH2]S(=O)(=O)NCO	75.5
C-S	[CH2]SC + O=[S](=O)NCO	69.2
N-S	CSC[S](=O)=O + [NH]CO	76.6
C-N	CSCS([NH])(=O)=O + [CH2]O	94.3
C-O	[CH2]NS(=O)(=O)CSC + [OH]	94.9
C-H	[CH2]SCS(=O)(=O)NCO + [H]	95.7
C-H	CS[CH]S(=O)(=O)NCO + [H]	92.6
N-H	CSCS(=O)(=O)[N]CO + [H]	106.6
C-H	CSCS(=O)(=O)N[CH]O + [H]	94.8
O-H	CSCS(=O)(=O)NC[O] + [H]	106.9

CSCS(=O)(=O)NCOC(C)=O

bond	radicals formed	bond dissociation enthalpy (kcal/mol)
C-S	[CH3] + CC(=O)OCNS(=O)(=O)C[S]	76.8
C-S	C[S] + [CH2]S(=O)(=O)NCOC(C)=O	77.0
C-S	[CH2]SC + CC(=O)OCN[S](=O)=O	69.1
N-S	CSC[S](=O)=O + CC(=O)OC[NH]	79.0
C-N	CSCS([NH])(=O)=O + [CH2]OC(C)=O	96.9
C-O	[CH2]NS(=O)(=O)CSC + CC([O])=O	89.5
C-O	CSCS(=O)(=O)NC[O] + C[C]=O	101.5
C-C	CSCS(=O)(=O)NCO[C]=O + [CH3]	96.2
C-H	[CH2]SCS(=O)(=O)NCOC(C)=O + [H]	96.0
C-H	CS[CH]S(=O)(=O)NCOC(C)=O + [H]	93.5
N-H	CSCS(=O)(=O)[N]COC(C)=O + [H]	108.4
C-H	CSCS(=O)(=O)N[CH]OC(C)=O + [H]	102.1
C-H	[CH2]C(=O)OCNS(=O)(=O)CSC + [H]	98.8

CSCS(=O)(=O)NCS

bond	radicals formed	bond dissociation enthalpy (kcal/mol)
C-S	[CH3] + O=S(=O)(C[S])NCS	76.2
C-S	C[S] + [CH2]S(=O)(=O)NCS	75.7
C-S	[CH2]SC + O=[S](=O)NCS	68.4
N-S	CSC[S](=O)=O + [NH]CS	74.4
C-N	CSCS([NH])(=O)=O + [CH2]S	85.6
C-S	[CH2]NS(=O)(=O)CSC + [SH]	69.9
C-H	[CH2]SCS(=O)(=O)NCS + [H]	95.6
C-H	CS[CH]S(=O)(=O)NCS + [H]	94.1
N-H	CSCS(=O)(=O)[N]CS + [H]	101.7
C-H	CSCS(=O)(=O)N[CH]S + [H]	92.5
S-H	CSCS(=O)(=O)NC[S] + [H]	88.6